Proton affinities (computed, isolated molecules, 298.15 K, machine-learned potential, ±0.02 eV)

CC1CCN(F)CC1

| ion formed | atom | proton affinity (eV) |
| --- | --- | --- |
| CC1CC[NH+](F)CC1 | N | 9.185 |

COC(=O)CSCCl

| ion formed | atom | proton affinity (eV) |
| --- | --- | --- |
| COC(=[OH+])CSCCl | O | 8.740 |
| COC(=O)C[SH+]CCl | S | 8.362 |
| C[OH+]C(=O)CSCCl | O | 7.963 |

N#CC(O)CCc1ccccc1

| ion formed | atom | proton affinity (eV) |
| --- | --- | --- |
| [NH+]#CC(O)CCc1ccccc1 | N | 8.457 |
| N#CC([OH2+])CCc1ccccc1 | O | 8.020 |